# Computed reaction thermochemistry (isolated molecules, 298.15 K, ±0.9 kcal/mol)

reaction: type | heat of reaction (kcal/mol)
CC(C)(C)c1cccc2ccc(S)cc12 + nitric acid (O[N+](=O)[O-]) -> CC(C)(C)c1cccc2cc([N+](=O)[O-])c(S)cc12 + water (O): nitration of the aromatic ring with nitric acid | -27.4
CC(C)(C)c1cccc2ccc(S)cc12 + chlorine (ClCl) -> CC(C)(C)c1cccc2cc(Cl)c(S)cc12 + hydrogen chloride (Cl): chlorination of the aromatic ring | -29.1
CC(C)(C)c1cccc2ccc(S)cc12 + methane (C) -> isobutane (CC(C)C) + Cc1cccc2ccc(S)cc12: exchange of groups with methane | -2.3
CC(C)(C)c1cccc2ccc(S)cc12 + chlorine (ClCl) -> CC(C)(CCl)c1cccc2ccc(S)cc12 + hydrogen chloride (Cl): chlorination of a saturated carbon | -28.1
CC(C)c1ccc2cccc(Br)c2c1 + nitric acid (O[N+](=O)[O-]) -> CC(C)c1ccc2cccc(Br)c2c1[N+](=O)[O-] + water (O): nitration of the aromatic ring with nitric acid | -19.8
CC(C)c1ccc2cccc(Br)c2c1 + chlorine (ClCl) -> CC(CCl)c1ccc2cccc(Br)c2c1 + hydrogen chloride (Cl): chlorination of a saturated carbon | -28.5
CC(C)c1ccc2cccc(Br)c2c1 + chlorine (ClCl) -> CC(C)(Cl)c1ccc2cccc(Br)c2c1 + hydrogen chloride (Cl): chlorination of a saturated carbon | -31.4
CC(C)c1ccc2cccc(Br)c2c1 + methane (C) -> ethane (CC) + CCc1ccc2cccc(Br)c2c1: exchange of groups with methane | 3.9
CC(C)c1ccc2cccc(C#N)c2c1 + water (O) -> CC(C)c1ccc2cccc(C(N)=O)c2c1: addition of water to the C≡N bond | -14.8
CC(C)c1ccc2cccc(C#N)c2c1 + chlorine (ClCl) -> CC(C)c1cc(Cl)c2cccc(C#N)c2c1 + hydrogen chloride (Cl): chlorination of the aromatic ring | -29.0
CC(C)c1ccc2cccc(C#N)c2c1 + methane (C) -> propane (CCC) + Cc1ccc2cccc(C#N)c2c1: exchange of groups with methane | 3.8
CC(C)c1ccc2cccc(C#N)c2c1 + chlorine (ClCl) -> CC(C)c1ccc2ccc(Cl)c(C#N)c2c1 + hydrogen chloride (Cl): chlorination of the aromatic ring | -27.6
CC(C)c1ccc2cccc(C(F)(F)F)c2c1 + nitric acid (O[N+](=O)[O-]) -> CC(C)c1ccc2cccc(C(F)(F)F)c2c1[N+](=O)[O-] + water (O): nitration of the aromatic ring with nitric acid | -16.0
CC(C)c1ccc2cccc(C(F)(F)F)c2c1 + chlorine (ClCl) -> CC(C)c1ccc2cccc(C(F)(F)F)c2c1Cl + hydrogen chloride (Cl): chlorination of the aromatic ring | -17.6
CC(C)c1ccc2cccc(C(F)(F)F)c2c1 + chlorine (ClCl) -> CC(CCl)c1ccc2cccc(C(F)(F)F)c2c1 + hydrogen chloride (Cl): chlorination of a saturated carbon | -28.4
CC(C)c1ccc2cccc(C(F)(F)F)c2c1 + nitric acid (O[N+](=O)[O-]) -> CC(C)c1cc2c(C(F)(F)F)cccc2cc1[N+](=O)[O-] + water (O): nitration of the aromatic ring with nitric acid | -26.3
CC(C)c1ccc2cccc(C3CC3)c2c1 + hydrogen ([H][H]) -> CC(C)c1ccc2cccc(C(C)C)c2c1: opening of the three-membered ring with hydrogen | -35.8
CC(C)c1ccc2cccc(C3CC3)c2c1 + nitric acid (O[N+](=O)[O-]) -> CC(C)c1cc2c(C3CC3)cccc2cc1[N+](=O)[O-] + water (O): nitration of the aromatic ring with nitric acid | -27.6
CC(C)c1ccc2cccc(C3CC3)c2c1 + chlorine (ClCl) -> CC(C)c1ccc2ccc(Cl)c(C3CC3)c2c1 + hydrogen chloride (Cl): chlorination of the aromatic ring | -28.1
CC(C)c1ccc2cccc(C3CC3)c2c1 + hydrogen ([H][H]) -> CCCc1cccc2ccc(C(C)C)cc12: opening of the three-membered ring with hydrogen | -35.9
CC(C)c1ccc2cccc(C=O)c2c1 + nitric acid (O[N+](=O)[O-]) -> CC(C)c1ccc2c([N+](=O)[O-])ccc(C=O)c2c1 + water (O): nitration of the aromatic ring with nitric acid | -25.2
CC(C)c1ccc2cccc(C=O)c2c1 + methane (C) -> ethane (CC) + CCc1ccc2cccc(C=O)c2c1: exchange of groups with methane | 3.9
CC(C)c1ccc2cccc(C=O)c2c1 + chlorine (ClCl) -> CC(CCl)c1ccc2cccc(C=O)c2c1 + hydrogen chloride (Cl): chlorination of a saturated carbon | -28.6
CC(C)c1ccc2cccc(C=O)c2c1 + methane (C) -> propane (CCC) + Cc1ccc2cccc(C=O)c2c1: exchange of groups with methane | 3.9
CC(C)c1ccc2cccc(CN)c2c1 + nitric acid (O[N+](=O)[O-]) -> CC(C)c1ccc2c([N+](=O)[O-])ccc(CN)c2c1 + water (O): nitration of the aromatic ring with nitric acid | -27.2
CC(C)c1ccc2cccc(CN)c2c1 + nitric acid (O[N+](=O)[O-]) -> CC(C)c1cc2c(CN)cccc2cc1[N+](=O)[O-] + water (O): nitration of the aromatic ring with nitric acid | -27.6
CC(C)c1ccc2cccc(CN)c2c1 + methane (C) -> methylamine (CN) + Cc1cccc2ccc(C(C)C)cc12: exchange of groups with methane | 3.7
CC(C)c1ccc2cccc(CN)c2c1 + chlorine (ClCl) -> CC(C)c1ccc2cccc(CN)c2c1Cl + hydrogen chloride (Cl): chlorination of the aromatic ring | -22.3
CC(C)c1ccc2cccc(CO)c2c1 + chlorine (ClCl) -> CC(C)(Cl)c1ccc2cccc(CO)c2c1 + hydrogen chloride (Cl): chlorination of a saturated carbon | -31.7
CC(C)c1ccc2cccc(CO)c2c1 + nitric acid (O[N+](=O)[O-]) -> CC(C)c1cc2c(CO)cccc2cc1[N+](=O)[O-] + water (O): nitration of the aromatic ring with nitric acid | -26.0
CC(C)c1ccc2cccc(CO)c2c1 + chlorine (ClCl) -> CC(C)c1cc2c(CO)cccc2cc1Cl + hydrogen chloride (Cl): chlorination of the aromatic ring | -28.6
CC(C)c1ccc2cccc(CO)c2c1 + chlorine (ClCl) -> CC(C)c1ccc2cc(Cl)cc(CO)c2c1 + hydrogen chloride (Cl): chlorination of the aromatic ring | -29.5